## Computed conformers (isolated molecules, atoms numbered as in the SMILES, hydrogens last, from a machine-learned potential, ±0.4 kJ/mol)

### CC(C)(CN)C(=O)O

| conformer | shape | ΔE (kJ/mol) |
| --- | --- | --- |
| 1 | C1-C2-C4-N5 57°; C2-C4-N5-H17 -77°; C1-C2-C6-O7 95°; C2-C6-O8-H19 -5°; hydrogen bond O8-H···N5 1.77 Å | 0.0 |
| 2 | C1-C2-C4-N5 -179°; C2-C4-N5-H17 78°; C1-C2-C6-O7 109°; C2-C6-O8-H19 179° | 3.7 |
| 3 | C1-C2-C4-N5 174°; C2-C4-N5-H17 76°; C1-C2-C6-O7 113°; C2-C6-O8-H19 -180° | 7.1 |
| 4 | C1-C2-C4-N5 59°; C2-C4-N5-H17 161°; C1-C2-C6-O7 127°; C2-C6-O8-H19 -178° | 10.6 |
| 5 | C1-C2-C4-N5 -61°; C2-C4-N5-H17 -61°; C1-C2-C6-O7 -9°; C2-C6-O8-H19 178° | 11.6 |

### CC(C)(CN)C(F)(F)F

| conformer | shape | ΔE (kJ/mol) |
| --- | --- | --- |
| 1 | C1-C2-C4-N5 57°; C2-C4-N5-H18 159°; C1-C2-C6-F7 -63° | 0.0 |
| 2 | C1-C2-C4-N5 -172°; C2-C4-N5-H18 -59°; C1-C2-C6-F7 59° | 1.5 |
| 3 | C1-C2-C4-N5 -54°; C2-C4-N5-H18 76°; C1-C2-C6-F7 53° | 8.9 |

### CC(C)(CN)C(N)=O

| conformer | shape | ΔE (kJ/mol) |
| --- | --- | --- |
| 1 | C1-C2-C4-N5 -173°; C2-C4-N5-H17 -173°; C1-C2-C6-N7 -147°; C2-C6-N7-H19 -8°; hydrogen bond N7-H···N5 2.00 Å | 0.0 |
| 2 | C1-C2-C4-N5 -172°; C2-C4-N5-H17 81°; C1-C2-C6-N7 -97°; C2-C6-N7-H19 -176° | 6.4 |
| 3 | C1-C2-C4-N5 178°; C2-C4-N5-H17 -98°; C1-C2-C6-N7 168°; C2-C6-N7-H19 18°; hydrogen bond N7-H···N5 2.29 Å | 9.2 |
| 4 | C1-C2-C4-N5 -175°; C2-C4-N5-H17 -58°; C1-C2-C6-N7 57°; C2-C6-N7-H19 -174° | 12.6 |
| 5 | C1-C2-C4-N5 -59°; C2-C4-N5-H17 -159°; C1-C2-C6-N7 58°; C2-C6-N7-H19 172° | 17.0 |

### CC(C)(CN)CC=O

| conformer | shape | ΔE (kJ/mol) |
| --- | --- | --- |
| 1 | C1-C2-C4-N5 -173°; C2-C4-N5-H17 83°; C1-C2-C6-C7 65°; C2-C6-C7-O8 95° | 0.0 |
| 2 | C1-C2-C4-N5 -60°; C2-C4-N5-H17 76°; C1-C2-C6-C7 -59°; C2-C6-C7-O8 0° | 2.8 |
| 3 | C1-C2-C4-N5 66°; C2-C4-N5-H17 -71°; C1-C2-C6-C7 -57°; C2-C6-C7-O8 76° | 3.0 |
| 4 | C1-C2-C4-N5 -177°; C2-C4-N5-H17 84°; C1-C2-C6-C7 -58°; C2-C6-C7-O8 114° | 6.6 |
| 5 | C1-C2-C4-N5 -64°; C2-C4-N5-H17 -68°; C1-C2-C6-C7 -180°; C2-C6-C7-O8 -3° | 7.7 |